Calculated isomers (gas phase, 298.15 K)

C5H8O4S (±0.2 kcal/mol):

isomer                  ΔH relative to the lowest isomer listed (kcal/mol)
CS(=O)(=O)C/C(O)=C/C=O  0.0
CS(=O)(=O)C/C(O)=C\C=O  4.6

C13H24N5O3P (±0.3 kcal/mol):

isomer                                                    ΔH relative to the lowest isomer listed (kcal/mol)
CP(C)c1nc(C(=O)O[C@@H]2C[C@H](NN)[C@](C)(CCO)C2)n[nH]1    0.0
CP(C)c1nc(C(=O)O[C@@H]2C[C@@H](NN)[C@](C)(CCO)C2)n[nH]1   1.6
CP(C)c1nc(C(=O)O[C@@H]2C[C@@H](NN)[C@@](C)(CCO)C2)n[nH]1  2.9
CP(C)c1nc(C(=O)O[C@@H]2C[C@H](NN)[C@@](C)(CCO)C2)n[nH]1   4.3

C5H7NO3 (±0.19 kcal/mol):

isomer                  ΔH relative to the lowest isomer listed (kcal/mol)
CC(=O)O/N=C/[C@@H]1CO1  0.0
CC(=O)O/N=C\[C@@H]1CO1  0.6

C13H19N5S (±0.8 kcal/mol):

isomer                                           ΔH relative to the lowest isomer listed (kcal/mol)
CSc1ccnc(/N=C/N2[C@@H](N)C[C@@H]3CCC[C@@H]32)n1  0.0
CC(C)[C@@H]1C[C@H](CSc2nnc[nH]2)Cc2nc[nH]c21     6.6
NC1(Nc2cc3nsnc3cn2)CCCCCCC1                      9.6

C16H16N2O2S (±0.9 kcal/mol):

isomer                                         ΔH relative to the lowest isomer listed (kcal/mol)
O=C(O[C@@H]1CCCS1)c1ccnc(Nc2ccccc2)c1          0.0
O=C(Nc1ccccc1)[C@@H]1CCC[C@H]2Sc3oncc3[C@H]21  32.5
CS(=O)(=O)c1cccc2c1C[C@@H](C#Cc1cc[nH]n1)CC2   59.6

C9H18FNS (±0.2 kcal/mol):

isomer                        ΔH relative to the lowest isomer listed (kcal/mol)
CCN(C)[C@@H]1CC[C@H](F)CCS1   0.0
CCN(C)[C@@H]1CC[C@@H](F)CCS1  1.0

C4H8O2S (±0.17 kcal/mol):

isomer                 ΔH relative to the lowest isomer listed (kcal/mol)
C[S@@](=O)[C@H]1CCO1   0.0
C[S@@](=O)[C@@H]1CCO1  0.7

C9H13F3O (±0.2 kcal/mol):

isomer                             ΔH relative to the lowest isomer listed (kcal/mol)
C=C[C@@H](C)C[C@H](C=C)OC(F)(F)F   0.0
C=C[C@@H](C)C[C@@H](C=C)OC(F)(F)F  0.4